Conformers of CC(=O)Nc1cc(C2CC2)cc([N+](=O)[O-])n1 (computed, gas phase, atoms numbered as in the SMILES, hydrogens last, from a machine-learned potential, ±0.4 kJ/mol)

conformer	shape	energy above the lowest (kJ/mol)
1	C1-C2-N4-C5 -178°; C2-N4-C5-C6 -1°; C6-C7-C8-C9 35°; C11-C12-N13-O14 -1°	0.00
2	C1-C2-N4-C5 178°; C2-N4-C5-C6 1°; C6-C7-C8-C9 146°; C11-C12-N13-O14 180°	0.41
3	C1-C2-N4-C5 1°; C2-N4-C5-C6 -179°; C6-C7-C8-C9 -35°; C11-C12-N13-O14 180°	17.19